# Conformers, calculated (gas phase, atoms numbered as in the SMILES, hydrogens last, ±0.004 eV)

## NC(=O)[C@H](OC(F)(F)F)c1ccccc1

| conformer | shape | ΔE (eV) |
| --- | --- | --- |
| 1 | H16-N1-C2-O3 176°; N1-C2-C4-O5 19°; C2-C4-O5-C6 104°; C4-O5-C6-F7 -57°; C2-C4-C10-C11 -68° | 0.000 |
| 2 | H16-N1-C2-O3 175°; N1-C2-C4-O5 11°; C2-C4-O5-C6 134°; C4-O5-C6-F7 177°; C2-C4-C10-C11 -75° | 0.002 |
| 3 | H16-N1-C2-O3 172°; N1-C2-C4-O5 9°; C2-C4-O5-C6 130°; C4-O5-C6-F7 178°; C2-C4-C10-C11 51° | 0.029 |
| 4 | H16-N1-C2-O3 161°; N1-C2-C4-O5 -176°; C2-C4-O5-C6 97°; C4-O5-C6-F7 67°; C2-C4-C10-C11 -118° | 0.131 |

## NC(=O)[C@H](c1ccccc1)c1ccco1

| conformer | shape | ΔE (eV) |
| --- | --- | --- |
| 1 | H16-N1-C2-O3 -179°; N1-C2-C4-C5 82°; C2-C4-C5-C6 37°; C2-C4-C11-C12 -115° | 0.000 |
| 2 | H16-N1-C2-O3 9°; N1-C2-C4-C5 36°; C2-C4-C5-C6 -97°; C2-C4-C11-C12 16° | 0.014 |
| 3 | H16-N1-C2-O3 -167°; N1-C2-C4-C5 -87°; C2-C4-C5-C6 -49°; C2-C4-C11-C12 118° | 0.036 |
| 4 | H16-N1-C2-O3 -4°; N1-C2-C4-C5 23°; C2-C4-C5-C6 -93°; C2-C4-C11-C12 -127° | 0.043 |

## NC(=O)[C@H](c1ccccc1)c1cccs1

| conformer | shape | ΔE (eV) |
| --- | --- | --- |
| 1 | H16-N1-C2-O3 -170°; N1-C2-C4-C5 100°; C2-C4-C5-C6 152°; C2-C4-C11-C12 96° | 0.000 |
| 2 | H16-N1-C2-O3 8°; N1-C2-C4-C5 36°; C2-C4-C5-C6 -97°; C2-C4-C11-C12 22° | 0.004 |
| 3 | H16-N1-C2-O3 173°; N1-C2-C4-C5 -126°; C2-C4-C5-C6 -71°; C2-C4-C11-C12 28° | 0.037 |
| 4 | H16-N1-C2-O3 -11°; N1-C2-C4-C5 -86°; C2-C4-C5-C6 -42°; C2-C4-C11-C12 110° | 0.053 |

## N[C@H](B(O)O)c1ccccc1

| conformer | shape | ΔE (eV) |
| --- | --- | --- |
| 1 | H12-N1-C2-B3 169°; N1-C2-B3-O4 161°; C2-B3-O4-H15 176°; C2-B3-O5-H16 1°; N1-C2-C6-C7 -157°; hydrogen bond O5-H···N1 2.20 Å | 0.000 |
| 2 | H12-N1-C2-B3 68°; N1-C2-B3-O4 -158°; C2-B3-O4-H15 6°; C2-B3-O5-H16 -1°; N1-C2-C6-C7 -154°; hydrogen bond O5-H···N1 2.21 Å | 0.065 |
| 3 | H12-N1-C2-B3 166°; N1-C2-B3-O4 -13°; C2-B3-O4-H15 -1°; C2-B3-O5-H16 2°; N1-C2-C6-C7 -141°; hydrogen bond O4-H···N1 2.15 Å | 0.095 |
| 4 | H12-N1-C2-B3 156°; N1-C2-B3-O4 169°; C2-B3-O4-H15 3°; C2-B3-O5-H16 -177°; N1-C2-C6-C7 49° | 0.132 |

## N[C@H](CCl)c1ccccc1

| conformer | shape | ΔE (eV) |
| --- | --- | --- |
| 1 | H11-N1-C2-C3 -178°; N1-C2-C3-Cl4 64°; N1-C2-C5-C6 -146° | 0.000 |
| 2 | H11-N1-C2-C3 58°; N1-C2-C3-Cl4 -64°; N1-C2-C5-C6 -153° | 0.076 |
| 3 | H11-N1-C2-C3 -71°; N1-C2-C3-Cl4 173°; N1-C2-C5-C6 -135° | 0.076 |
| 4 | H11-N1-C2-C3 -50°; N1-C2-C3-Cl4 59°; N1-C2-C5-C6 60° | 0.096 |
| 5 | H11-N1-C2-C3 -47°; N1-C2-C3-Cl4 175°; N1-C2-C5-C6 -109° | 0.151 |

## N[C@H](CF)c1ccccc1

| conformer | shape | ΔE (eV) |
| --- | --- | --- |
| 1 | H11-N1-C2-C3 -56°; N1-C2-C3-F4 61°; N1-C2-C5-C6 37° | 0.000 |
| 2 | H11-N1-C2-C3 56°; N1-C2-C3-F4 -62°; N1-C2-C5-C6 -134° | 0.080 |
| 3 | H11-N1-C2-C3 172°; N1-C2-C3-F4 173°; N1-C2-C5-C6 -144° | 0.085 |
| 4 | H11-N1-C2-C3 66°; N1-C2-C3-F4 170°; N1-C2-C5-C6 -51° | 0.153 |
| 5 | H11-N1-C2-C3 177°; N1-C2-C3-F4 64°; N1-C2-C5-C6 -136° | 0.154 |